Calculated conformers (gas phase, atoms numbered as in the SMILES, hydrogens last, from a machine-learned potential, ±0.1 kcal/mol)

N#C[C@H]1C[C@@H]1C(=O)O

conformer,shape,ΔE (kcal/mol)
1,C4-C5-C6-O7 -34°; C5-C6-O8-H13 -180°,0.00
2,C4-C5-C6-O7 144°; C5-C6-O8-H13 180°,1.31

N#C[C@H]1C[C@H]1CN

conformer,shape,ΔE (kcal/mol)
1,C4-C5-C6-N7 152°; C5-C6-N7-H14 170°,0.00
2,C4-C5-C6-N7 149°; C5-C6-N7-H14 -64°,0.62
3,C4-C5-C6-N7 -88°; C5-C6-N7-H14 66°,1.05
4,C4-C5-C6-N7 20°; C5-C6-N7-H14 85°,1.24
5,C4-C5-C6-N7 -81°; C5-C6-N7-H14 175°,1.75

N#C[C@H]1C[C@@H]1CN

conformer,shape,ΔE (kcal/mol)
1,C4-C5-C6-N7 -30°; C5-C6-N7-H14 -157°,0.00
2,C4-C5-C6-N7 -152°; C5-C6-N7-H14 56°,0.37
3,C4-C5-C6-N7 82°; C5-C6-N7-H14 63°,0.51
4,C4-C5-C6-N7 86°; C5-C6-N7-H14 -64°,0.58
5,C4-C5-C6-N7 -145°; C5-C6-N7-H14 -60°,0.95

N#C[C@H]1C[C@H]1Cc1ccccc1

conformer,shape,ΔE (kcal/mol)
1,C4-C5-C6-C7 159°; C5-C6-C7-C8 -100°,0.00
2,C4-C5-C6-C7 -84°; C5-C6-C7-C8 95°,0.64
3,C4-C5-C6-C7 -14°; C5-C6-C7-C8 -77°,2.16